Electron affinities of radicals, computed (isolated molecules, 298.15 K, from a machine-learned potential, ±2 kJ/mol)

radical: anion; electron affinity (kJ/mol)
COc1cnc(C(C)C2=C[N]C=N2)c(NO)c1: COc1cnc(C(C)c2c[n-]cn2)c(NO)c1; 283
COc1cnc(C(C)c2c[nH]cn2)c([N]O)c1: COc1cnc(C(C)c2c[nH]cn2)c([N-]O)c1; 164
COc1cnc(C(C)c2c[nH]cn2)c(N[O])c1: COc1cnc(C(C)c2c[nH]cn2)c(N[O-])c1; 122
FC(F)COC1C[N]1: FC(F)COC1C[N-]1; 171
CSc1cccc2cc(C[O])[nH]c12: CSc1cccc2cc(C[O-])[nH]c12; 259
CSc1cccc2c1[N]C(CO)=C2: CSc1cccc2cc(CO)[n-]c12; 283
[CH2]C(=O)CN1C=CNC=C1: [CH2-]C(=O)CN1C=CNC=C1; 197
CC(=O)[CH]N1C=CNC=C1: CC(=O)[CH-]N1C=CNC=C1; 106
CC(=O)CN1C=C[N]C=C1: CC(=O)CN1C=C[N-]C=C1; 79
[CH2]S(=O)(=O)c1cnc(Br)cn1: [CH2-]S(=O)(=O)c1cnc(Br)cn1; 273
CC(=O)Nc1ncccc1B([O])O: CC(=O)Nc1ncccc1B([O-])O; 378
[O]C(=O)c1ccc2ccc(Br)cc2n1: O=C([O-])c1ccc2ccc(Br)cc2n1; 366
COC(=O)[CH]C(=O)C=CCC(C)(C)C: COC(=O)[CH-]C(=O)C=CCC(C)(C)C; 289
CSCC=CC(=O)[CH]CO: CSCC=CC(=O)[CH-]CO; 244
CSCC=CC(=O)CC[O]: CSCC=CC(=O)CC[O-]; 243
CC(C)(C)CO[CH]C=O: CC(C)(C)CO[CH-]C=O; 151